## Conformers, calculated (isolated molecules, atoms numbered as in the SMILES, hydrogens last, ±0.004 eV)

### OC[C@H]1CC[C@@H]2CCCCCN[C@H]2OC1

conformer: shape | energy above the lowest (eV)
1: H16-O1-C2-C3 -37°; O1-C2-C3-C4 -61°; hydrogen bond O1-H···O14 2.01 Å | 0.000
2: H16-O1-C2-C3 -65°; O1-C2-C3-C4 173° | 0.072
3: H16-O1-C2-C3 80°; O1-C2-C3-C4 170° | 0.080
4: H16-O1-C2-C3 -176°; O1-C2-C3-C4 -65° | 0.169
5: H16-O1-C2-C3 173°; O1-C2-C3-C4 169° | 0.201

### OC[C@H]1CC[C@H]2CCSC[C@H]2[C@@H]1CC1CCCCC1

1: H20-O1-C2-C3 -63°; O1-C2-C3-C4 70°; C11-C12-C13-C14 90°; C12-C13-C14-C15 65° | 0.000
2: H20-O1-C2-C3 -177°; O1-C2-C3-C4 -61°; C11-C12-C13-C14 93°; C12-C13-C14-C15 70° | 0.003
3: H20-O1-C2-C3 73°; O1-C2-C3-C4 -62°; C11-C12-C13-C14 94°; C12-C13-C14-C15 73° | 0.029
4: H20-O1-C2-C3 62°; O1-C2-C3-C4 59°; C11-C12-C13-C14 -57°; C12-C13-C14-C15 -52° | 0.219
5: H20-O1-C2-C3 64°; O1-C2-C3-C4 63°; C11-C12-C13-C14 101°; C12-C13-C14-C15 -99° | 0.225

### OC[C@H]1CC[C@H]2CCSC[C@@H]2[C@H]1CC1CCCCC1

1: H20-O1-C2-C3 -66°; O1-C2-C3-C4 63°; C11-C12-C13-C14 175°; C12-C13-C14-C15 -179°; C2 on C3 axial; C7 on C6 equatorial; C10 on C11 equatorial; C13 on C12 equatorial; C5 on C6 equatorial; C12 on C11 equatorial; C13 on C14 axial | 0.000
2: H20-O1-C2-C3 64°; O1-C2-C3-C4 61°; C11-C12-C13-C14 174°; C12-C13-C14-C15 -176° | 0.169
3: H20-O1-C2-C3 177°; O1-C2-C3-C4 59°; C11-C12-C13-C14 178°; C12-C13-C14-C15 180° | 0.179
4: H20-O1-C2-C3 -69°; O1-C2-C3-C4 69°; C11-C12-C13-C14 -98°; C12-C13-C14-C15 -73° | 0.218
5: H20-O1-C2-C3 176°; O1-C2-C3-C4 57°; C11-C12-C13-C14 179°; C12-C13-C14-C15 180° | 0.226